# Computed acidities (gas phase, 298.15 K, ±0.02 eV)

## CC(C)(C)C(O)C(=O)OCCN

ion formed: atom; deprotonation enthalpy (eV)
CC(C)(C)C([O-])C(=O)OCCN: O; 15.545
CC(C)(C)[C-](O)C(=O)OCCN: C; 15.902
CC(C)(C)C(O)C(=O)OCC[NH-]: N; 16.609

## CCCOP(=O)(O)O

CCCOP(=O)([O-])O: O; 14.278

## CC(=O)c1cccc(NC(=O)CF)c1

CC(=O)c1cccc([N-]C(=O)CF)c1: N; 14.716
[CH2-]C(=O)c1cccc(NC(=O)CF)c1: C; 15.526
CC(=O)c1cccc(NC(=O)[CH-]F)c1: C; 15.675

## CC1N(C=Cc2ccoc2)CNCC1(O)CN

CC1N(C=Cc2ccoc2)CNCC1([O-])CN: O; 15.412
CC1N(C=Cc2ccoc2)C[N-]CC1(O)CN: N; 15.863
CC1N(C=Cc2ccoc2)CNCC1(O)C[NH-]: N; 16.161

## SCC1CC1

[S-]CC1CC1: S; 15.344

## CC(=O)NC1CCC(C)C1

CC(=O)[N-]C1CCC(C)C1: N; 15.545
[CH2-]C(=O)NC1CCC(C)C1: C; 16.330

## Cc1cc(Cc2ccccc2)cc(C(N)=O)c1

Cc1cc(Cc2ccccc2)cc(C([NH-])=O)c1: N; 15.334

## CCC(O)(c1ccccc1)c1ccccc1C(=O)OC

CCC([O-])(c1ccccc1)c1ccccc1C(=O)OC: O; 15.746

## COC(=O)C(O)C=CCCl

COC(=O)C([O-])C=CCCl: O; 15.622